**Computed conformers (isolated molecules, atoms numbered as in the SMILES, hydrogens last, ±0.4 kJ/mol)**

**CS(=O)(=O)[C@H]1CC[C@@H]2CCC[C@@H]2O1**

conformer	shape	ΔE (kJ/mol)
1	C1-S2-C5-C6 176°; S2 on C5 axial; C9 on C8 axial; C11 on C12 equatorial	0.00
2	C1-S2-C5-C6 -180°	0.48
3	C1-S2-C5-C6 -173°; S2 on C5 equatorial; C9 on C8 equatorial; C11 on C12 axial	10.46
4	C1-S2-C5-C6 -73°; S2 on C5 equatorial; C9 on C8 equatorial; C11 on C12 axial	13.97
5	C1-S2-C5-C6 59°	16.96

**COCOCC(C)C**

conformer	shape	ΔE (kJ/mol)
1	C1-O2-C3-O4 65°; O2-C3-O4-C5 67°; C3-O4-C5-C6 -177°; O4-C5-C6-C7 62°	0.00
2	C1-O2-C3-O4 -66°; O2-C3-O4-C5 -67°; C3-O4-C5-C6 -178°; O4-C5-C6-C7 60°	0.67
3	C1-O2-C3-O4 66°; O2-C3-O4-C5 67°; C3-O4-C5-C6 -179°; O4-C5-C6-C7 -61°	1.36
4	C1-O2-C3-O4 -66°; O2-C3-O4-C5 -178°; C3-O4-C5-C6 -178°; O4-C5-C6-C7 62°	11.54
5	C1-O2-C3-O4 -179°; O2-C3-O4-C5 -68°; C3-O4-C5-C6 -177°; O4-C5-C6-C7 -61°	11.97